Calculated positions (Å) and forces (eV/Å, ±0.009), one bond to hydrogen stretched or pressed. Atoms in the order of the SMILES, hydrogens last

molecule	bond	relaxed length (Å)	length (Å)	force on H, away from its neighbour (eV/Å)	energy above the relaxed shape (eV)
NC(=O)CO/C=C\O	C4–H11	1.09	1.31	-3.93	0.53
CC(=O)Nc1ccc(C2CC2)o1	C6–H17	1.07	1.39	-5.16	1.11
CC(C)(C)/C=C/CS	C1–H10	1.08	1.20	-2.62	0.16
Cc1ccc([C@H](O)C(=O)C[N+](=O)[O-])cc1	C10–H24	1.09	1.31	-4.07	0.54

## NC(=O)CO/C=C\O

atom	x (Å)	y (Å)	z (Å)	Fx (eV/Å)	Fy (eV/Å)	Fz (eV/Å)
N1	-1.95	0.89	0.34	0.05	0.02	0.02
C2	-1.96	-0.44	0.11	0.01	-0.18	-0.21
O3	-2.93	-1.08	-0.23	-0.01	0.04	0.04
C4	-0.62	-1.14	0.34	0.73	-1.96	-2.64
O5	0.47	-0.25	0.52	-0.14	-0.24	-0.12
C6	1.01	0.23	-0.65	0.01	0.06	-0.01
C7	2.28	0.61	-0.65	-0.01	-0.01	0.03
O8	3.10	0.52	0.43	-0.01	0.00	0.02
H9	-1.12	1.35	0.68	-0.02	0.00	0.00
H10	-2.82	1.39	0.27	0.00	-0.01	0.00
H11	-0.41	-1.95	-0.67	-0.67	2.42	3.02
H12	-0.71	-1.73	1.25	0.05	-0.13	-0.12
H13	0.36	0.31	-1.51	-0.02	-0.01	-0.01
H14	2.75	1.04	-1.52	0.00	-0.01	0.00
H15	2.59	0.11	1.14	0.02	0.01	-0.02

## CC(=O)Nc1ccc(C2CC2)o1

atom	x (Å)	y (Å)	z (Å)	Fx (eV/Å)	Fy (eV/Å)	Fz (eV/Å)
C1	-0.89	2.76	3.47	0.01	-0.03	0.00
C2	-0.12	2.41	2.22	-0.04	-0.02	0.01
O3	0.72	3.15	1.73	0.01	0.09	0.06
N4	-0.41	1.18	1.69	-0.01	-0.01	0.00
C5	0.21	0.65	0.57	0.04	0.27	0.13
C6	1.16	1.08	-0.29	2.27	4.08	0.03
C7	1.33	-0.01	-1.22	0.14	0.11	-0.08
C8	0.47	-0.99	-0.85	-0.01	0.00	-0.01
C9	0.15	-2.32	-1.39	0.01	-0.01	0.01
C10	0.43	-2.60	-2.83	0.00	0.02	0.00
C11	-0.99	-2.46	-2.37	0.00	0.01	0.00
O12	-0.23	-0.59	0.26	0.02	0.00	-0.01
H13	-1.77	2.13	3.62	0.00	0.00	0.00
H14	-1.20	3.80	3.40	0.00	0.02	0.00
H15	-0.23	2.66	4.33	0.00	0.00	0.00
H16	-1.12	0.61	2.12	0.01	0.01	0.00
H17	1.81	2.31	-0.24	-2.44	-4.54	-0.13
H18	2.01	-0.05	-2.05	0.00	-0.01	0.00
H19	0.28	-3.14	-0.70	0.00	0.01	-0.01
H20	0.85	-1.80	-3.42	0.00	-0.01	0.00
H21	0.79	-3.59	-3.08	0.00	0.00	0.00
H22	-1.60	-3.35	-2.31	0.00	-0.01	0.00
H23	-1.51	-1.56	-2.65	0.00	0.00	0.00

## CC(C)(C)/C=C/CS

atom	x (Å)	y (Å)	z (Å)	Fx (eV/Å)	Fy (eV/Å)	Fz (eV/Å)
C1	0.72	-1.87	-1.04	-1.97	-0.36	-1.20
C2	0.75	-0.43	-0.52	-0.12	-0.02	-0.05
C3	0.66	0.54	-1.69	0.04	0.00	-0.02
C4	2.07	-0.19	0.24	0.02	-0.03	-0.02
C5	-0.39	-0.26	0.46	0.00	0.02	0.00
C6	-1.38	0.63	0.39	0.02	0.01	-0.02
C7	-2.45	0.73	1.42	-0.01	-0.03	0.03
S8	-2.45	2.34	2.26	0.00	0.01	0.00
H9	0.78	-2.58	-0.21	-0.09	-0.04	-0.02
H10	-0.29	-2.08	-1.65	2.21	0.45	1.33
H11	1.57	-2.05	-1.70	-0.07	-0.02	-0.06
H12	1.50	0.38	-2.36	-0.02	0.00	0.02
H13	0.69	1.58	-1.35	0.00	0.00	0.00
H14	-0.26	0.39	-2.26	0.00	0.00	0.01
H15	2.16	-0.88	1.08	0.00	-0.01	0.01
H16	2.92	-0.36	-0.43	0.00	0.01	0.01
H17	2.12	0.83	0.61	0.00	0.00	-0.01
H18	-0.37	-0.94	1.31	0.00	-0.01	0.01
H19	-1.44	1.34	-0.43	0.00	-0.01	0.01
H20	-2.37	-0.07	2.15	0.00	0.02	-0.01
H21	-3.44	0.67	0.97	0.00	0.00	-0.01
H22	-1.19	2.28	2.69	0.01	0.00	0.00

## Cc1ccc([C@H](O)C(=O)C[N+](=O)[O-])cc1

atom	x (Å)	y (Å)	z (Å)	Fx (eV/Å)	Fy (eV/Å)	Fz (eV/Å)
C1	2.96	2.51	0.40	0.00	-0.02	0.00
C2	1.68	1.76	0.15	0.02	-0.02	-0.02
C3	1.55	0.92	-0.96	-0.05	-0.01	0.02
C4	0.36	0.24	-1.19	0.04	0.03	0.01
C5	-0.71	0.37	-0.33	0.02	0.05	0.00
C6	-1.98	-0.42	-0.53	-0.01	-0.03	0.02
O7	-3.13	0.35	-0.32	-0.01	0.02	-0.01
C8	-1.99	-1.60	0.44	0.14	0.06	0.08
O9	-2.92	-1.77	1.19	0.02	-0.02	-0.02
C10	-0.77	-2.50	0.57	2.49	1.69	1.87
N11	-0.17	-2.89	-0.74	0.26	0.09	0.14
O12	-0.94	-3.06	-1.67	-0.06	0.00	0.03
O13	1.03	-3.05	-0.77	-0.03	-0.03	-0.06
C14	-0.59	1.22	0.78	0.02	-0.01	-0.03
C15	0.59	1.90	1.01	0.00	0.00	0.00
H16	3.31	2.35	1.42	0.00	0.00	0.01
H17	2.81	3.58	0.27	0.00	0.02	0.00
H18	3.74	2.20	-0.28	0.00	0.00	0.00
H19	2.38	0.80	-1.64	0.00	0.00	0.00
H20	0.27	-0.40	-2.06	-0.01	-0.01	-0.01
H21	-1.98	-0.84	-1.54	0.00	0.00	-0.01
H22	-3.68	-0.14	0.30	0.00	0.00	0.00
H23	-1.07	-3.42	1.06	0.11	0.05	0.10
H24	0.17	-1.90	1.25	-2.94	-1.86	-2.12
H25	-1.43	1.35	1.45	-0.02	0.00	0.01
H26	0.67	2.55	1.87	0.00	0.00	0.00